**Tautomeric equilibria, computed (isolated molecules, 298.15 K, ±2 kJ/mol)**

{"tautomer_a": "C=Cc1nc(=S)cc[nH]1", "tautomer_b": "C=Cc1nccc(S)n1", "delta_h_a_to_b_kj_per_mol": -45, "delta_g_a_to_b_kj_per_mol": -44}
{"tautomer_a": "C=Cc1nccc(=S)[nH]1", "tautomer_b": "C=Cc1nccc(S)n1", "delta_h_a_to_b_kj_per_mol": -2, "delta_g_a_to_b_kj_per_mol": -4}
{"tautomer_a": "C=C(O)N=c1cc[nH]c(Br)n1", "tautomer_b": "CC(=O)Nc1ccnc(Br)n1", "delta_h_a_to_b_kj_per_mol": -150, "delta_g_a_to_b_kj_per_mol": -153}
{"tautomer_a": "CC(=O)N=c1cc[nH]c(Br)n1", "tautomer_b": "CC(=O)Nc1ccnc(Br)n1", "delta_h_a_to_b_kj_per_mol": -90, "delta_g_a_to_b_kj_per_mol": -89}
{"tautomer_a": "CC(O)=Nc1ccnc(Br)n1", "tautomer_b": "CC(=O)Nc1ccnc(Br)n1", "delta_h_a_to_b_kj_per_mol": -29, "delta_g_a_to_b_kj_per_mol": -32}
{"tautomer_a": "CC(=O)N=c1ccnc(Br)[nH]1", "tautomer_b": "CC(=O)Nc1ccnc(Br)n1", "delta_h_a_to_b_kj_per_mol": -40, "delta_g_a_to_b_kj_per_mol": -42}
{"tautomer_a": "C=C(O)N=c1ccnc(C2CC2)[nH]1", "tautomer_b": "CC(=O)Nc1ccnc(C2CC2)n1", "delta_h_a_to_b_kj_per_mol": -135, "delta_g_a_to_b_kj_per_mol": -138}
{"tautomer_a": "C=C(O)N=c1cc[nH]c(C2CC2)n1", "tautomer_b": "CC(=O)Nc1ccnc(C2CC2)n1", "delta_h_a_to_b_kj_per_mol": -146, "delta_g_a_to_b_kj_per_mol": -150}
{"tautomer_a": "CC(=O)N=c1ccnc(C2CC2)[nH]1", "tautomer_b": "CC(=O)Nc1ccnc(C2CC2)n1", "delta_h_a_to_b_kj_per_mol": -34, "delta_g_a_to_b_kj_per_mol": -36}
{"tautomer_a": "CC(O)=Nc1ccnc(C2CC2)n1", "tautomer_b": "CC(=O)Nc1ccnc(C2CC2)n1", "delta_h_a_to_b_kj_per_mol": -27, "delta_g_a_to_b_kj_per_mol": -31}
{"tautomer_a": "C=C(O)N=c1ccnc(CN)[nH]1", "tautomer_b": "CC(=O)Nc1ccnc(CN)n1", "delta_h_a_to_b_kj_per_mol": -125, "delta_g_a_to_b_kj_per_mol": -130}
{"tautomer_a": "C=C(O)Nc1ccnc(CN)n1", "tautomer_b": "CC(=O)Nc1ccnc(CN)n1", "delta_h_a_to_b_kj_per_mol": -87, "delta_g_a_to_b_kj_per_mol": -91}
{"tautomer_a": "CC(=O)N=c1cc[nH]c(CN)n1", "tautomer_b": "CC(=O)Nc1ccnc(CN)n1", "delta_h_a_to_b_kj_per_mol": -74, "delta_g_a_to_b_kj_per_mol": -75}
{"tautomer_a": "CC(O)=Nc1ccnc(CN)n1", "tautomer_b": "CC(=O)Nc1ccnc(CN)n1", "delta_h_a_to_b_kj_per_mol": -28, "delta_g_a_to_b_kj_per_mol": -32}
{"tautomer_a": "CC(=O)N=c1cc[nH]c(F)n1", "tautomer_b": "CC(=O)Nc1ccnc(F)n1", "delta_h_a_to_b_kj_per_mol": -99, "delta_g_a_to_b_kj_per_mol": -97}
{"tautomer_a": "C=C(O)N=c1cc[nH]c(F)n1", "tautomer_b": "CC(=O)Nc1ccnc(F)n1", "delta_h_a_to_b_kj_per_mol": -171, "delta_g_a_to_b_kj_per_mol": -173}
{"tautomer_a": "CC(=O)N=c1ccnc(F)[nH]1", "tautomer_b": "CC(=O)Nc1ccnc(F)n1", "delta_h_a_to_b_kj_per_mol": -47, "delta_g_a_to_b_kj_per_mol": -50}
{"tautomer_a": "C=C(O)N=c1ccnc(F)[nH]1", "tautomer_b": "CC(=O)Nc1ccnc(F)n1", "delta_h_a_to_b_kj_per_mol": -145, "delta_g_a_to_b_kj_per_mol": -148}
{"tautomer_a": "CC(=O)Nc1ccnc(N=C(C)O)n1", "tautomer_b": "CC(=O)Nc1ccnc(NC(C)=O)n1", "delta_h_a_to_b_kj_per_mol": -29, "delta_g_a_to_b_kj_per_mol": -30}
{"tautomer_a": "CC(=O)N=c1nc(N=C(C)O)cc[nH]1", "tautomer_b": "CC(=O)Nc1ccnc(NC(C)=O)n1", "delta_h_a_to_b_kj_per_mol": -60, "delta_g_a_to_b_kj_per_mol": -63}
{"tautomer_a": "CC(=O)N=c1nccc(NC(C)=O)[nH]1", "tautomer_b": "CC(=O)Nc1ccnc(NC(C)=O)n1", "delta_h_a_to_b_kj_per_mol": -66, "delta_g_a_to_b_kj_per_mol": -65}
{"tautomer_a": "CC(=O)N=c1cc[nH]c(=NC(C)=O)[nH]1", "tautomer_b": "CC(=O)Nc1ccnc(NC(C)=O)n1", "delta_h_a_to_b_kj_per_mol": -44, "delta_g_a_to_b_kj_per_mol": -46}
{"tautomer_a": "C=C(O)Oc1nccc(=NC(C)=O)[nH]1", "tautomer_b": "CC(=O)Nc1ccnc(OC(C)=O)n1", "delta_h_a_to_b_kj_per_mol": -122, "delta_g_a_to_b_kj_per_mol": -129}
{"tautomer_a": "C=C(O)N=c1ccnc(OC(=C)O)[nH]1", "tautomer_b": "CC(=O)Nc1ccnc(OC(C)=O)n1", "delta_h_a_to_b_kj_per_mol": -220, "delta_g_a_to_b_kj_per_mol": -228}
{"tautomer_a": "C=C(O)Nc1ccnc(OC(=C)O)n1", "tautomer_b": "CC(=O)Nc1ccnc(OC(C)=O)n1", "delta_h_a_to_b_kj_per_mol": -171, "delta_g_a_to_b_kj_per_mol": -180}
{"tautomer_a": "CC(=O)N=c1ccnc(OC(C)=O)[nH]1", "tautomer_b": "CC(=O)Nc1ccnc(OC(C)=O)n1", "delta_h_a_to_b_kj_per_mol": -42, "delta_g_a_to_b_kj_per_mol": -45}
{"tautomer_a": "CC(=O)N=c1cc[nH]c(S(C)(=O)=O)n1", "tautomer_b": "CC(=O)Nc1ccnc(S(C)(=O)=O)n1", "delta_h_a_to_b_kj_per_mol": -79, "delta_g_a_to_b_kj_per_mol": -78}
{"tautomer_a": "C=C(O)N=c1ccnc(S(C)(=O)=O)[nH]1", "tautomer_b": "CC(=O)Nc1ccnc(S(C)(=O)=O)n1", "delta_h_a_to_b_kj_per_mol": -132, "delta_g_a_to_b_kj_per_mol": -136}
{"tautomer_a": "CC(O)=Nc1ccnc(S(C)(=O)=O)n1", "tautomer_b": "CC(=O)Nc1ccnc(S(C)(=O)=O)n1", "delta_h_a_to_b_kj_per_mol": -29, "delta_g_a_to_b_kj_per_mol": -32}
{"tautomer_a": "CC(=O)N=c1ccnc(S(C)(=O)=O)[nH]1", "tautomer_b": "CC(=O)Nc1ccnc(S(C)(=O)=O)n1", "delta_h_a_to_b_kj_per_mol": -43, "delta_g_a_to_b_kj_per_mol": -45}